**Bonds broken and formed (computed, isolated molecules, 298.15 K, bond dissociation enthalpies in kcal/mol, from a machine-learned potential, ±0.5 kcal/mol)**

CC(C)C(=S)CCCl + chloromethane, CCl -> methane, C + CC(C)(Cl)C(=S)CCCl
Broken: H-C in CC(C)C(=S)CCCl 76.8, C-Cl in chloromethane, CCl 83.6
Formed: H-C in methane, C 104.7, C-Cl in CC(C)(Cl)C(=S)CCCl 63.0
ΔH = 160.4 - 167.7 = -7.3 kcal/mol

CC(C)CC(=S)C1CO1 + hydrogen sulfide, S -> methanethiol, CS + CCCC(=S)C1CO1
Broken: C-C in CC(C)CC(=S)C1CO1 87.3, S-H in hydrogen sulfide, S 90.9
Formed: C-S in methanethiol, CS 74.4, C-H in CCCC(=S)C1CO1 97.7
ΔH = 178.2 - 172.1 = 6.1 kcal/mol

CC(C)CC=S + water, O -> CC(CO)CC=S + hydrogen, [H][H]
Broken: C-H in CC(C)CC=S 101.9, O-H in water, O 118.6
Formed: C-O in CC(CO)CC=S 95.4, H-H in hydrogen, [H][H] 104.1
ΔH = 220.5 - 199.5 = 21.0 kcal/mol